**Bonds broken and formed, calculated (isolated molecules, 298.15 K, bond dissociation enthalpies in kcal/mol, machine-learned potential, ±0.5 kcal/mol)**

[N-]=[N+]=NC(=O)Cc1ccc(N)cc1 + C -> Cc1ccc(N)cc1 + CC(=O)N=[N+]=[N-]: ΔH 2.2 kcal/mol
  broken: C-C in [N-]=[N+]=NC(=O)Cc1ccc(N)cc1 98.6, C-H in C 104.7
  formed: C-C in Cc1ccc(N)cc1 103.5, C-H in CC(=O)N=[N+]=[N-] 97.6

C#CCC(=O)NCC + BrBr -> C#CCC(=O)NCBr + CBr: ΔH -4.5 kcal/mol
  broken: C-C in C#CCC(=O)NCC 83.7, Br-Br in BrBr 46.0
  formed: C-Br in C#CCC(=O)NCBr 64.0, C-Br in CBr 70.2

C#CCC(=O)NCC#N + O -> N#CCNC(=O)CO + C#C: ΔH 15.8 kcal/mol
  broken: C-C in C#CCC(=O)NCC#N 122.0, O-H in O 118.6
  formed: C-O in N#CCNC(=O)CO 91.6, C-H in C#C 133.2